# Electron affinities of radicals (computed, isolated molecules, 298.15 K, from a machine-learned potential, ±2 kJ/mol)

radical,anion,electron affinity (kJ/mol)
[CH2]C(=O)C1CC(N)CO1,[CH2-]C(=O)C1CC(N)CO1,208
CC(=O)[C]1CC(N)CO1,CC(=O)[C-]1CC(N)CO1,114
CC(=O)C1CC([NH])CO1,CC(=O)C1CC([NH-])CO1,132
[CH2]C(=O)OC1CCOC1,[CH2-]C(=O)OC1CCOC1,187
CC(C)C1CC([O])CO1,CC(C)C1CC([O-])CO1,208